# Conformers, calculated (isolated molecules, atoms numbered as in the SMILES, hydrogens last, from a machine-learned potential, ±0.4 kJ/mol)

## NS(=O)(=O)[C@H]1C[C@@H](B(O)O)OCO1

conformer	shape	relative energy (kJ/mol)
1	H14-N1-S2-O3 14°; N1-S2-C5-C6 -63°; C6-C7-B8-O9 -58°; C7-B8-O9-H20 0°; C7-B8-O10-H21 0°; S2 on C5 equatorial; B8 on C7 equatorial; hydrogen bond O10-H···O11 2.15 Å	0.0
2	H14-N1-S2-O3 -144°; N1-S2-C5-C6 -180°; C6-C7-B8-O9 -59°; C7-B8-O9-H20 0°; C7-B8-O10-H21 -1°; S2 on C5 equatorial; B8 on C7 equatorial; hydrogen bond O10-H···O11 2.15 Å	0.4
3	H14-N1-S2-O3 54°; N1-S2-C5-C6 -72°; C6-C7-B8-O9 -61°; C7-B8-O9-H20 179°; C7-B8-O10-H21 180°; S2 on C5 equatorial; B8 on C7 equatorial	14.8
4	H14-N1-S2-O3 53°; N1-S2-C5-C6 -71°; C6-C7-B8-O9 53°; C7-B8-O9-H20 178°; C7-B8-O10-H21 179°; S2 on C5 equatorial; B8 on C7 equatorial	16.8
5	H14-N1-S2-O3 43°; N1-S2-C5-C6 -177°; C6-C7-B8-O9 -72°; C7-B8-O9-H20 177°; C7-B8-O10-H21 -179°	27.1

## NC1=CCC[C@H]1OC(F)(F)F

conformer	shape	relative energy (kJ/mol)
1	H12-N1-C2-C3 -19°; C5-C6-O7-C8 -88°; C6-O7-C8-F9 -63°	0.0
2	H12-N1-C2-C3 -19°; C5-C6-O7-C8 -99°; C6-O7-C8-F9 -65°	3.3
3	H12-N1-C2-C3 26°; C5-C6-O7-C8 -92°; C6-O7-C8-F9 176°	7.6
4	H12-N1-C2-C3 154°; C5-C6-O7-C8 -124°; C6-O7-C8-F9 -59°	8.5
5	H12-N1-C2-C3 -145°; C5-C6-O7-C8 71°; C6-O7-C8-F9 -47°	10.7

## Nc1ccc([C@H](N)C(=O)NCc2ccco2)cc1

conformer	shape	relative energy (kJ/mol)
1	H19-N1-C2-C3 27°; C4-C5-C6-N7 45°; C5-C6-N7-H24 165°; C5-C6-C8-O9 -77°; C6-C8-N10-C11 -162°	0.0
2	H19-N1-C2-C3 -27°; C4-C5-C6-N7 -133°; C5-C6-N7-H24 165°; C5-C6-C8-O9 -77°; C6-C8-N10-C11 -161°	0.0
3	H19-N1-C2-C3 26°; C4-C5-C6-N7 -154°; C5-C6-N7-H24 48°; C5-C6-C8-O9 -82°; C6-C8-N10-C11 179°	2.1
4	H19-N1-C2-C3 156°; C4-C5-C6-N7 26°; C5-C6-N7-H24 168°; C5-C6-C8-O9 -81°; C6-C8-N10-C11 -175°	3.3
5	H19-N1-C2-C3 -27°; C4-C5-C6-N7 -145°; C5-C6-N7-H24 77°; C5-C6-C8-O9 161°; C6-C8-N10-C11 -180°	4.9

## O=C(/C=C\O)Cc1ccc([N+](=O)[O-])cc1

conformer	shape	relative energy (kJ/mol)
1	O1-C2-C3-C4 0°; C3-C4-O5-H18 0°; O1-C2-C6-C7 99°; C2-C6-C7-C8 -64°; C9-C10-N11-O12 180°; hydrogen bond O5-H···O1 1.69 Å	0.0
2	O1-C2-C3-C4 0°; C3-C4-O5-H18 0°; O1-C2-C6-C7 -104°; C2-C6-C7-C8 -114°; C9-C10-N11-O12 -180°; hydrogen bond O5-H···O1 1.69 Å	0.0
3	O1-C2-C3-C4 0°; C3-C4-O5-H18 0°; O1-C2-C6-C7 -89°; C2-C6-C7-C8 -110°; C9-C10-N11-O12 -177°; hydrogen bond O5-H···O1 1.69 Å	0.2
4	O1-C2-C3-C4 0°; C3-C4-O5-H18 0°; O1-C2-C6-C7 0°; C2-C6-C7-C8 -89°; C9-C10-N11-O12 0°; hydrogen bond O5-H···O1 1.70 Å	2.3

## C#CCc1cccc(COC(F)(F)F)c1

conformer	shape	relative energy (kJ/mol)
1	C2-C3-C4-C5 -93°; C7-C8-C9-O10 -98°; C8-C9-O10-C11 -180°; C9-O10-C11-F12 -180°	0.0
2	C2-C3-C4-C5 92°; C7-C8-C9-O10 72°; C8-C9-O10-C11 -179°; C9-O10-C11-F12 180°	0.2
3	C2-C3-C4-C5 175°; C7-C8-C9-O10 -62°; C8-C9-O10-C11 -91°; C9-O10-C11-F12 178°	0.3
4	C2-C3-C4-C5 -94°; C7-C8-C9-O10 -132°; C8-C9-O10-C11 -178°; C9-O10-C11-F12 60°	0.4
5	C2-C3-C4-C5 89°; C7-C8-C9-O10 -88°; C8-C9-O10-C11 -180°; C9-O10-C11-F12 -180°	0.8

## C[S@](=O)[P@H]CCC#N

conformer	shape	relative energy (kJ/mol)
1	C1-S2-P4-C5 163°; S2-P4-C5-C6 -73°; P4-C5-C6-C7 -63°	0.0
2	C1-S2-P4-C5 168°; S2-P4-C5-C6 -70°; P4-C5-C6-C7 -178°	2.5
3	C1-S2-P4-C5 163°; S2-P4-C5-C6 -172°; P4-C5-C6-C7 61°	6.3
4	C1-S2-P4-C5 163°; S2-P4-C5-C6 -162°; P4-C5-C6-C7 -177°	7.6